**Bond dissociation enthalpies (calculated, isolated molecules, 298.15 K, ±0.02 eV)**

Cc1ccc(C2CCC(CO)C2)cc1:

bond: radicals formed | bond dissociation enthalpy (eV)
C-H: Cc1ccc([C]2CCC(CO)C2)cc1 + hydrogen atom, [H] | 3.604
C-C: Cc1ccc(C2C[CH]CC2)cc1 + [CH2]O | 3.609
C-H: [CH2]c1ccc(C2CCC(CO)C2)cc1 + hydrogen atom, [H] | 3.886
C-O: [CH2]C1CCC(c2ccc(C)cc2)C1 + hydroxyl radical, [OH] | 4.085
C-H: Cc1ccc(C2CCC([CH]O)C2)cc1 + hydrogen atom, [H] | 4.118
C-H: Cc1ccc(C2CC[C](CO)C2)cc1 + hydrogen atom, [H] | 4.143
C-H: Cc1ccc(C2[CH]CC(CO)C2)cc1 + hydrogen atom, [H] | 4.179
C-H: Cc1ccc(C2C[CH]C(CO)C2)cc1 + hydrogen atom, [H] | 4.187
C-H: Cc1ccc(C2[CH]C(CO)CC2)cc1 + hydrogen atom, [H] | 4.190
C-C: Cc1cc[c]cc1 + OCC1C[CH]CC1 | 4.321
C-C: methyl radical, [CH3] + OCC1CCC(c2cc[c]cc2)C1 | 4.479
O-H: Cc1ccc(C2CCC(C[O])C2)cc1 + hydrogen atom, [H] | 4.531
C-H: Cc1c[c]c(C2CCC(CO)C2)cc1 + hydrogen atom, [H] | 4.840
C-H: Cc1[c]cc(C2CCC(CO)C2)cc1 + hydrogen atom, [H] | 4.868

ClC1CCC(Cc2ccccc2)C1:

C-C: ClC1C[CH]CC1 + benzyl radical, [CH2]c1ccccc1 | 3.237
C-Cl: chlorine atom, [Cl] + [CH]1CCC(Cc2ccccc2)C1 | 3.600
C-H: ClC1CCC([CH]c2ccccc2)C1 + hydrogen atom, [H] | 3.823
C-H: Cl[C]1CCC(Cc2ccccc2)C1 + hydrogen atom, [H] | 4.112
C-H: ClC1CC[C](Cc2ccccc2)C1 + hydrogen atom, [H] | 4.121
C-H: ClC1[CH]CC(Cc2ccccc2)C1 + hydrogen atom, [H] | 4.138
C-H: ClC1[CH]C(Cc2ccccc2)CC1 + hydrogen atom, [H] | 4.144
C-H: ClC1C[CH]C(Cc2ccccc2)C1 + hydrogen atom, [H] | 4.204
C-C: [CH2]C1CCC(Cl)C1 + phenyl radical, [c]1ccccc1 | 4.481
C-H: ClC1CCC(Cc2[c]cccc2)C1 + hydrogen atom, [H] | 4.871
C-H: ClC1CCC(Cc2c[c]ccc2)C1 + hydrogen atom, [H] | 4.877
C-H: ClC1CCC(Cc2cc[c]cc2)C1 + hydrogen atom, [H] | 4.897

ClC1CCC(c2cccs2)C1:

C-H: ClC1CC[C](c2cccs2)C1 + hydrogen atom, [H] | 3.507
C-Cl: chlorine atom, [Cl] + [CH]1CCC(c2cccs2)C1 | 3.601
C-H: Cl[C]1CCC(c2cccs2)C1 + hydrogen atom, [H] | 4.125
C-H: ClC1[CH]CC(c2cccs2)C1 + hydrogen atom, [H] | 4.146
C-H: ClC1[CH]C(c2cccs2)CC1 + hydrogen atom, [H] | 4.160
C-H: ClC1C[CH]C(c2cccs2)C1 + hydrogen atom, [H] | 4.225
C-C: ClC1C[CH]CC1 + [c]1cccs1 | 4.554
C-H: ClC1CCC(c2c[c]cs2)C1 + hydrogen atom, [H] | 5.000
C-H: ClC1CCC(c2[c]ccs2)C1 + hydrogen atom, [H] | 5.007
C-H: ClC1CCC(c2cc[c]s2)C1 + hydrogen atom, [H] | 5.096

ClC1CCC(c2ccncc2)C1:

C-Cl: chlorine atom, [Cl] + [CH]1CCC(c2ccncc2)C1 | 3.603
C-H: ClC1CC[C](c2ccncc2)C1 + hydrogen atom, [H] | 3.640
C-H: Cl[C]1CCC(c2ccncc2)C1 + hydrogen atom, [H] | 4.133
C-H: ClC1[CH]C(c2ccncc2)CC1 + hydrogen atom, [H] | 4.136
C-H: ClC1[CH]CC(c2ccncc2)C1 + hydrogen atom, [H] | 4.187
C-H: ClC1C[CH]C(c2ccncc2)C1 + hydrogen atom, [H] | 4.233
C-C: ClC1C[CH]CC1 + [c]1ccncc1 | 4.317
C-H: ClC1CCC(c2c[c]ncc2)C1 + hydrogen atom, [H] | 4.644
C-H: ClC1CCC(c2[c]cncc2)C1 + hydrogen atom, [H] | 4.888

chlorocyclopentane, ClC1CCCC1:

C-Cl: chlorine atom, [Cl] + [CH]1CCCC1 | 3.615
C-H: Cl[C]1CCCC1 + hydrogen atom, [H] | 4.130
C-H: ClC1[CH]CCC1 + hydrogen atom, [H] | 4.148
C-H: ClC1C[CH]CC1 + hydrogen atom, [H] | 4.199

(4-chlorophenyl)cyclopentane, Clc1ccc(C2CCCC2)cc1:

C-H: Clc1ccc([C]2CCCC2)cc1 + hydrogen atom, [H] | 3.580
C-H: Clc1ccc(C2[CH]CCC2)cc1 + hydrogen atom, [H] | 4.163
C-H: Clc1ccc(C2C[CH]CC2)cc1 + hydrogen atom, [H] | 4.167
C-Cl: chlorine atom, [Cl] + [c]1ccc(C2CCCC2)cc1 | 4.215
C-C: Clc1cc[c]cc1 + [CH]1CCCC1 | 4.329
C-H: Clc1c[c]c(C2CCCC2)cc1 + hydrogen atom, [H] | 4.863
C-H: Clc1[c]cc(C2CCCC2)cc1 + hydrogen atom, [H] | 4.950

FC(F)(F)C1CCC(Cl)C1:

C-Cl: FC(F)(F)C1C[CH]CC1 + chlorine atom, [Cl] | 3.624
C-H: FC(F)(F)C1CC[C](Cl)C1 + hydrogen atom, [H] | 4.175
C-H: FC(F)(F)C1C[CH]C(Cl)C1 + hydrogen atom, [H] | 4.195
C-H: FC(F)(F)C1[CH]C(Cl)CC1 + hydrogen atom, [H] | 4.232
C-H: FC(F)(F)C1[CH]CC(Cl)C1 + hydrogen atom, [H] | 4.262
C-H: FC(F)(F)[C]1CCC(Cl)C1 + hydrogen atom, [H] | 4.280
C-C: F[C](F)F + ClC1C[CH]CC1 | 4.289
C-F: fluorine atom, [F] + F[C](F)C1CCC(Cl)C1 | 5.552

FC(F)(F)C1CCC(c2ccccc2)C1:

C-H: FC(F)(F)C1CC[C](c2ccccc2)C1 + hydrogen atom, [H] | 3.643
C-H: FC(F)(F)C1C[CH]C(c2ccccc2)C1 + hydrogen atom, [H] | 4.212
C-H: FC(F)(F)C1[CH]C(c2ccccc2)CC1 + hydrogen atom, [H] | 4.232
C-H: FC(F)(F)[C]1CCC(c2ccccc2)C1 + hydrogen atom, [H] | 4.239
C-H: FC(F)(F)C1[CH]CC(c2ccccc2)C1 + hydrogen atom, [H] | 4.267
C-C: F[C](F)F + [CH]1CCC(c2ccccc2)C1 | 4.287
C-C: FC(F)(F)C1C[CH]CC1 + phenyl radical, [c]1ccccc1 | 4.329
C-H: FC(F)(F)C1CCC(c2[c]cccc2)C1 + hydrogen atom, [H] | 4.859
C-H: FC(F)(F)C1CCC(c2c[c]ccc2)C1 + hydrogen atom, [H] | 4.883
C-H: FC(F)(F)C1CCC(c2cc[c]cc2)C1 + hydrogen atom, [H] | 4.895
C-F: fluorine atom, [F] + F[C](F)C1CCC(c2ccccc2)C1 | 5.551